Computed bond lengths and angles (gas phase, atoms numbered as in the SMILES, hydrogens last):

**CC(C)[C@H](C=O)CB(O)O**

bond: length (Å)
C1-C2: 1.524
C2-C3: 1.527
C2-C4: 1.548
C4-C5: 1.505
C5=O6: 1.214
C4-C7: 1.536
C7-B8: 1.585
B8-O9: 1.366
B8-O10: 1.357

angle: value (degrees)
C1-C2-C3: 110.0
C1-C2-C4: 110.5
C3-C2-C4: 112.1
C2-C4-C5: 109.2
C2-C4-C7: 113.4
C5-C4-C7: 112.6
C4-C5-O6: 125.1
C4-C7-B8: 116.3
C7-B8-O9: 117.9
C7-B8-O10: 123.6
O9-B8-O10: 118.5

**CC(C)[C@H](C=O)CCCl**

bond: length (Å)
C1-C2: 1.524
C2-C3: 1.525
C2-C4: 1.544
C4-C5: 1.508
C5=O6: 1.208
C4-C7: 1.521
C7-C8: 1.515
C8-Cl9: 1.794

angle: value (degrees)
C1-C2-C3: 111.1
C1-C2-C4: 111.5
C3-C2-C4: 112.1
C2-C4-C5: 108.2
C2-C4-C7: 114.5
C5-C4-C7: 111.7
C4-C5-O6: 125.2
C4-C7-C8: 113.5
C7-C8-Cl9: 111.4

**CC(C)[C@H](C=O)Cc1ccc(Cl)cc1**

bond: length (Å)
C1-C2: 1.525
C2-C3: 1.524
C2-C4: 1.546
C4-C5: 1.508
C5=O6: 1.207
C4-C7: 1.530
C7-C8: 1.505
C8:C9: 1.394
C9:C10: 1.391
C10:C11: 1.387
C11-Cl12: 1.733
C11:C13: 1.388
C13:C14: 1.389
C14:C8: 1.395

angle: value (degrees)
C1-C2-C3: 111.1
C1-C2-C4: 112.0
C3-C2-C4: 111.3
C2-C4-C5: 107.5
C2-C4-C7: 114.5
C5-C4-C7: 112.0
C4-C5-O6: 125.3
C4-C7-C8: 112.2
C7-C8-C9: 121.4
C7-C8-C14: 120.1
C9-C8-C14: 118.5
C8-C9-C10: 121.0
C9-C10-C11: 119.3
C10-C11-Cl12: 119.6

**CC(C)C[C@H](C#N)C=O**

bond: length (Å)
C1-C2: 1.524
C2-C3: 1.524
C2-C4: 1.526
C4-C5: 1.528
C5-C6: 1.465
C6#N7: 1.156
C5-C8: 1.527
C8=O9: 1.201

angle: value (degrees)
C1-C2-C3: 110.5
C1-C2-C4: 109.3
C3-C2-C4: 112.1
C2-C4-C5: 114.3
C4-C5-C6: 112.4
C4-C5-C8: 112.7
C6-C5-C8: 108.9
C5-C6-N7: 178.7
C5-C8-O9: 122.9

**CC(C)C[C@H]([SiH3])C=O**

bond: length (Å)
C1-C2: 1.524
C2-C3: 1.523
C2-C4: 1.530
C4-C5: 1.529
C5-Si6: 1.892
C5-C7: 1.496
C7=O8: 1.210

angle: value (degrees)
C1-C2-C3: 110.2
C1-C2-C4: 112.0
C3-C2-C4: 109.4
C2-C4-C5: 114.8
C4-C5-Si6: 110.3
C4-C5-C7: 113.5
Si6-C5-C7: 108.3
C5-C7-O8: 124.5